## Calculated conformers (isolated molecules, atoms numbered as in the SMILES, hydrogens last, machine-learned potential, ±0.1 kcal/mol)

### Oc1cc(Cc2ccccc2)n[nH]1

conformer: shape | ΔE (kcal/mol)
1: H14-O1-C2-C3 1°; C3-C4-C5-C6 -60°; C4-C5-C6-C7 120° | 0.00
2: H14-O1-C2-C3 1°; C3-C4-C5-C6 -50°; C4-C5-C6-C7 -52° | 0.08

### Oc1cc(S)n[nH]1

1: H8-O1-C2-C3 2°; C3-C4-S5-H10 179° | 0.00
2: H8-O1-C2-C3 -1°; C3-C4-S5-H10 -2° | 0.97
3: H8-O1-C2-C3 -179°; C3-C4-S5-H10 180° | 2.76
4: H8-O1-C2-C3 179°; C3-C4-S5-H10 -1° | 3.57